Reaction enthalpies from bond strengths, calculated (isolated molecules, 298.15 K, bond dissociation enthalpies in kJ/mol, from a machine-learned potential, ±1.9 kJ/mol)

CC(=O)NC(C)=S + Cl -> CCl + CC(=S)NC=O: ΔH 58 kJ/mol
  broken: C-C in CC(=O)NC(C)=S 369, Cl-H in Cl 431
  formed: C-Cl in CCl 350, C-H in CC(=S)NC=O 392